Computed positions (Å) and forces (eV/Å, ±0.009), a distorted molecule. Atoms in the order of the SMILES, hydrogens last

C=C[C@H](N/C=C/Br)c1ccc([N+](=O)[O-])cc1:

Energy above the relaxed shape: 1.703 eV

atom  x (Å)   y (Å)   z (Å)   Fx (eV/Å)  Fy (eV/Å)  Fz (eV/Å)
C1    -1.387  -0.198  3.401   1.962      -4.147     -4.716
C2    -1.078  -0.718  2.115   -1.581     1.839      3.817
C3    -1.188  0.102   0.832   -0.426     -2.991     2.420
N4    -2.257  -0.552  0.099   -0.083     1.199      -1.281
C5    -2.756  0.218   -0.985  2.351      0.397      1.534
C6    -2.171  1.295   -1.526  2.279      1.071      -0.315
Br7   -2.847  2.161   -3.178  0.441      -0.797     1.468
C8    0.180   -0.031  0.255   -3.955     -3.174     -3.940
C9    1.100   0.838   0.553   3.403      1.716      0.989
C10   2.374   0.724   -0.005  1.294      1.271      -0.381
C11   2.629   -0.200  -0.995  -1.228     -1.338     0.322
N12   3.945   -0.305  -1.636  -0.684     3.634      2.453
O13   4.761   0.577   -1.262  -0.331     -1.708     -0.939
O14   4.046   -1.112  -2.493  1.235      -1.552     -1.691
C15   1.626   -1.136  -1.387  -0.776     1.791      1.234
C16   0.349   -1.010  -0.809  1.433      -0.116     0.620
H17   -1.260  -0.817  4.256   -0.169     -0.129     0.573
H18   -1.615  0.779   3.407   -0.832     3.342      0.704
H19   -0.913  -1.768  2.023   0.432      -0.532     -0.257
H20   -1.461  1.081   1.137   -0.019     1.264      -0.119
H21   -2.983  -1.020  0.654   0.647      0.643      -0.298
H22   -3.625  -0.168  -1.316  -2.845     -0.917     -1.442
H23   -1.096  1.686   -1.214  -2.673     -0.777     -0.778
H24   0.914   1.575   1.306   0.003      0.428      0.234
H25   3.164   1.458   0.231   -0.528     -0.620     -0.036
H26   1.813   -1.822  -2.163  0.224      -0.699     -0.653
H27   -0.433  -1.731  -1.122  0.428      0.905      0.474